## Conformers, computed (gas phase, atoms numbered as in the SMILES, hydrogens last, ±0.1 kcal/mol)

### CO[C@@H]1CCC[C@H]1Cl

conformer,shape,ΔE (kcal/mol)
1,C1-O2-C3-C4 -165°,0.00
2,C1-O2-C3-C4 -172°,0.72
3,C1-O2-C3-C4 75°,3.76
4,C1-O2-C3-C4 65°,3.94

### C=C[C@@H]1CSC[C@@H](C#CS)C1

conformer,shape,ΔE (kcal/mol)
1,C1-C2-C3-C4 -127°; C2 on C3 axial; C8 on C7 equatorial,0.00
2,C1-C2-C3-C4 145°; C2 on C3 axial; C8 on C7 equatorial,0.49
3,C1-C2-C3-C4 -2°; C2 on C3 axial; C8 on C7 equatorial,0.80
4,C1-C2-C3-C4 -119°,3.88
5,C1-C2-C3-C4 -113°,4.02

### C=C[C@@H]1CSC[C@H](C#CS)C1

conformer,shape,ΔE (kcal/mol)
1,C1-C2-C3-C4 -118°; C2 on C3 equatorial; C8 on C7 equatorial,0.00
2,C1-C2-C3-C4 -117°; C2 on C3 equatorial; C8 on C7 equatorial,0.05
3,C1-C2-C3-C4 120°; C2 on C3 equatorial; C8 on C7 equatorial,0.36
4,C1-C2-C3-C4 119°; C2 on C3 equatorial; C8 on C7 equatorial,0.44
5,C1-C2-C3-C4 -122°,5.91

### CC[C@@]1(Sc2ccnc3ncnnc23)SOC[C@@H]1N/C=N/O

conformer,shape,ΔE (kcal/mol)
1,C1-C2-C3-S4 -70°; C2-C3-S4-C5 158°; C3-S4-C5-C6 -89°; C17-C18-N19-C20 66°; C18-N19-C20-N21 9°; hydrogen bond N19-H···N13 2.17 Å,0.00
2,C1-C2-C3-S4 -175°; C2-C3-S4-C5 -42°; C3-S4-C5-C6 79°; C17-C18-N19-C20 153°; C18-N19-C20-N21 -7°; hydrogen bond N19-H···N13 2.16 Å,1.72
3,C1-C2-C3-S4 -64°; C2-C3-S4-C5 -49°; C3-S4-C5-C6 74°; C17-C18-N19-C20 159°; C18-N19-C20-N21 154°; hydrogen bond N19-H···N13 2.11 Å,1.73
4,C1-C2-C3-S4 65°; C2-C3-S4-C5 168°; C3-S4-C5-C6 -85°; C17-C18-N19-C20 71°; C18-N19-C20-N21 8°; hydrogen bond N19-H···N13 2.04 Å,2.65
5,C1-C2-C3-S4 -176°; C2-C3-S4-C5 -53°; C3-S4-C5-C6 81°; C17-C18-N19-C20 85°; C18-N19-C20-N21 -11°; hydrogen bond N19-H···N13 2.19 Å,4.48

### CC[C@@]1(Sc2ccnc3ncnnc23)SOC[C@@H]1N/C=N\O

conformer,shape,ΔE (kcal/mol)
1,C1-C2-C3-S4 -58°; C2-C3-S4-C5 -37°; C3-S4-C5-C6 135°; C17-C18-N19-C20 -54°; C18-N19-C20-N21 -159°; hydrogen bond N19-H···N13 2.29 Å,0.00
2,C1-C2-C3-S4 54°; C2-C3-S4-C5 152°; C3-S4-C5-C6 -95°; C17-C18-N19-C20 128°; C18-N19-C20-N21 172°; hydrogen bond N19-H···N13 2.19 Å,0.93
3,C1-C2-C3-S4 60°; C2-C3-S4-C5 138°; C3-S4-C5-C6 -120°; C17-C18-N19-C20 148°; C18-N19-C20-N21 159°; hydrogen bond N19-H···N13 2.07 Å,1.45
4,C1-C2-C3-S4 170°; C2-C3-S4-C5 146°; C3-S4-C5-C6 113°; C17-C18-N19-C20 153°; C18-N19-C20-N21 175°,2.74
5,C1-C2-C3-S4 170°; C2-C3-S4-C5 60°; C3-S4-C5-C6 89°; C17-C18-N19-C20 149°; C18-N19-C20-N21 169°,4.69

### CC[C@@]1(Sc2ccnc3ncnnc23)SOC[C@H]1N/C=N/O

conformer,shape,ΔE (kcal/mol)
1,C1-C2-C3-S4 -61°; C2-C3-S4-C5 -50°; C3-S4-C5-C6 98°; C17-C18-N19-C20 -155°; C18-N19-C20-N21 6°,0.00
2,C1-C2-C3-S4 -51°; C2-C3-S4-C5 -38°; C3-S4-C5-C6 141°; C17-C18-N19-C20 52°; C18-N19-C20-N21 154°,2.82
3,C1-C2-C3-S4 61°; C2-C3-S4-C5 96°; C3-S4-C5-C6 -95°; C17-C18-N19-C20 -81°; C18-N19-C20-N21 -13°,4.14
4,C1-C2-C3-S4 -68°; C2-C3-S4-C5 93°; C3-S4-C5-C6 70°; C17-C18-N19-C20 -153°; C18-N19-C20-N21 8°,4.47
5,C1-C2-C3-S4 67°; C2-C3-S4-C5 -167°; C3-S4-C5-C6 -92°; C17-C18-N19-C20 -75°; C18-N19-C20-N21 14°,4.71